# Geometry and vibrations, computed (isolated molecules, Å, at the energy minimum)

## CCOC[C@@]1(C)S[C@@](N)(C#N)N[C@@H]1Cl, C8H14ClN3OS

Frequencies (harmonic, cm-1): 51, 62, 76, 103, 110, 130, 164, 174, 198, 241, 260, 275, 279, 290, 303, 308, 357, 378, 415, 469, 479, 518, 546, 600, 618, 635, 661, 699, 805, 828, 876, 906, 922, 944, 972, 1016, 1043, 1066, 1122, 1134, 1160, 1163, 1184, 1187, 1192, 1220, 1277, 1297, 1303, 1311, 1353, 1386, 1413, 1420, 1452, 1494, 1496, 1503, 1508, 1509, 1514, 1535, 1653, 2291, 2967, 2996, 3030, 3036, 3043, 3050, 3109, 3113, 3128, 3142, 3162, 3493, 3522, 3588
Zero-point energy: 594 kJ/mol
Entropy at 298.15 K (vibrations below 60 cm^-1 counted as 60): 520.2 J/(mol K)
Rotational constants (GHz): 0.746, 0.476, 0.371

28
CCOC[C@@]1(C)S[C@@](N)(C#N)N[C@@H]1Cl C8H14ClN3OS
C -3.069 -1.069 -1.205
C -1.648 -1.509 -1.456
O -0.804 -0.832 -0.535
C 0.547 -1.188 -0.681
C 1.463 -0.240 0.098
C 2.883 -0.778 -0.013
S 1.385 1.452 -0.563
C 0.084 1.979 0.637
N 0.544 3.202 1.241
C -1.180 2.266 -0.069
N -2.191 2.471 -0.590
N -0.162 0.854 1.547
C 0.930 -0.077 1.536
Cl 2.217 0.477 2.668
H -3.158 0.008 -1.324
H -3.377 -1.335 -0.195
H -3.740 -1.559 -1.908
H -1.334 -1.259 -2.474
H -1.537 -2.590 -1.323
H 0.706 -2.215 -0.321
H 0.838 -1.148 -1.737
H 3.596 -0.090 0.428
H 3.144 -0.931 -1.060
H 2.958 -1.738 0.500
H 1.422 3.022 1.711
H -0.130 3.512 1.931
H -0.978 0.346 1.225
H 0.591 -1.031 1.934

## CCOC[C@@]1(Cl)COCCC[C@@H]1[C@](C)(C[N+](=O)[O-])[C@@H](C)CO, C15H28ClNO5

Frequencies (harmonic, cm-1): 21, 36, 49, 60, 76, 78, 85, 111, 120, 128, 135, 157, 165, 179, 190, 197, 220, 231, 244, 251, 257, 274, 295, 298, 313, 328, 350, 361, 371, 402, 406, 437, 448, 474, 494, 541, 559, 569, 602, 642, 665, 695, 746, 768, 802, 825, 858, 872, 906, 911, 915, 930, 946, 950, 971, 974, 988, 999, 1017, 1045, 1054, 1070, 1082, 1104, 1104, 1116, 1133, 1148, 1155, 1162, 1170, 1185, 1192, 1198, 1203, 1220, 1239, 1252, 1266, 1272, 1290, 1304, 1307, 1309, 1348, 1350, 1352, 1363, 1372, 1386, 1395, 1399, 1407, 1410, 1412, 1415, 1417, 1428, 1432, 1451, 1453, 1488, 1491, 1493, 1497, 1504, 1507, 1509, 1512, 1520, 1521, 1529, 1532, 1534, 1563, 1602, 2988, 3003, 3004, 3012, 3020, 3025, 3041, 3044, 3046, 3050, 3058, 3064, 3076, 3084, 3088, 3090, 3098, 3104, 3115, 3117, 3127, 3132, 3136, 3150, 3160, 3180, 3201, 3854
Zero-point energy: 1143 kJ/mol
Entropy at 298.15 K (vibrations below 60 cm^-1 counted as 60): 681.4 J/(mol K)
Rotational constants (GHz): 0.302, 0.221, 0.206

50
CCOC[C@@]1(Cl)COCCC[C@@H]1[C@](C)(C[N+](=O)[O-])[C@@H](C)CO C15H28ClNO5
C -3.885 1.251 1.016
C -2.899 2.098 0.251
O -1.612 1.520 0.396
C -0.636 2.239 -0.326
C 0.754 1.648 -0.027
Cl 1.842 2.313 -1.306
C 1.183 2.334 1.290
O 2.528 2.183 1.643
C 2.773 1.183 2.615
C 2.144 -0.152 2.244
C 2.123 -0.368 0.730
C 0.816 0.099 0.059
C 0.524 -0.788 -1.217
C 1.784 -1.058 -2.052
C -0.480 -0.049 -2.130
N -0.989 -0.887 -3.260
O -2.079 -1.429 -3.111
O -0.298 -0.982 -4.262
C -0.128 -2.155 -0.810
C 0.765 -3.193 -0.127
C -1.436 -2.045 -0.024
O -1.158 -1.887 1.369
H -3.915 0.241 0.610
H -3.605 1.200 2.066
H -4.884 1.678 0.944
H -3.163 2.143 -0.812
H -2.884 3.125 0.632
H -0.637 3.290 -0.013
H -0.858 2.235 -1.392
H 1.022 3.403 1.149
H 0.509 1.988 2.083
H 2.427 1.521 3.598
H 3.858 1.097 2.650
H 1.128 -0.230 2.635
H 2.718 -0.943 2.729
H 2.979 0.126 0.266
H 2.240 -1.428 0.542
H 0.011 -0.130 0.756
H 1.554 -1.738 -2.871
H 2.576 -1.507 -1.462
H 2.168 -0.136 -2.481
H -1.370 0.247 -1.590
H 0.007 0.796 -2.605
H -0.412 -2.613 -1.761
H 0.239 -4.149 -0.124
H 0.974 -2.943 0.909
H 1.702 -3.337 -0.661
H -2.003 -2.966 -0.182
H -2.045 -1.215 -0.381
H -1.974 -1.631 1.803